Relaxed molecules: calculated positions (Å); atoms in the order of the SMILES, hydrogens last

# CC/C(O)=C/C(=O)CO

atom	x (Å)	y (Å)	z (Å)
C1	-2.257	1.058	-1.800
C2	-1.834	1.157	-0.335
C3	-0.878	0.074	0.034
O4	-1.400	-1.143	-0.038
C5	0.418	0.291	0.394
C6	1.285	-0.808	0.717
O7	0.916	-1.991	0.692
C8	2.717	-0.519	1.104
O9	3.418	-1.693	1.388
H10	-2.990	1.827	-2.035
H11	-1.400	1.190	-2.459
H12	-2.700	0.086	-2.004
H13	-2.711	1.059	0.307
H14	-1.373	2.121	-0.130
H15	-0.684	-1.774	0.213
H16	0.795	1.300	0.439
H17	2.707	0.148	1.973
H18	3.190	0.026	0.280
H19	2.782	-2.410	1.260

# C[C@@H](C#N)CF

atom	x (Å)	y (Å)	z (Å)
C1	1.134	-0.001	0.741
C2	0.137	-0.212	-0.396
C3	-0.460	-1.550	-0.335
N4	-0.955	-2.592	-0.266
C5	-0.989	0.814	-0.361
F6	-0.441	2.072	-0.519
H7	1.551	1.000	0.675
H8	0.640	-0.114	1.705
H9	1.943	-0.726	0.683
H10	0.646	-0.122	-1.357
H11	-1.506	0.785	0.597
H12	-1.699	0.648	-1.168